Conformers, calculated (gas phase, atoms numbered as in the SMILES, hydrogens last, from a machine-learned potential, ±0.4 kJ/mol)

N#Cc1ccc(/N=C\C=C\CO)cc1:

conformer  shape                                                                           relative energy (kJ/mol)
1          C5-C6-N7-C8 -77°; N7-C8-C9-C10 -179°; C9-C10-C11-O12 -3°; C10-C11-O12-H22 -70°  0.0
2          C5-C6-N7-C8 -92°; N7-C8-C9-C10 -180°; C9-C10-C11-O12 0°; C10-C11-O12-H22 -179°  0.2
3          C5-C6-N7-C8 87°; N7-C8-C9-C10 179°; C9-C10-C11-O12 3°; C10-C11-O12-H22 68°      0.2
4          C5-C6-N7-C8 93°; N7-C8-C9-C10 180°; C9-C10-C11-O12 124°; C10-C11-O12-H22 -62°   1.7
5          C5-C6-N7-C8 96°; N7-C8-C9-C10 180°; C9-C10-C11-O12 131°; C10-C11-O12-H22 172°   4.4

N#Cc1ccc(/N=C/C=C/F)cc1:

conformer  shape                                relative energy (kJ/mol)
1          C5-C6-N7-C8 137°; N7-C8-C9-C10 180°  0.0
2          C5-C6-N7-C8 91°; N7-C8-C9-C10 -2°    13.9

N=C/C=C/Br:

conformer  shape             relative energy (kJ/mol)
1          N1-C2-C3-C4 180°  0.0
2          N1-C2-C3-C4 179°  3.6
3          N1-C2-C3-C4 2°    8.7
4          N1-C2-C3-C4 34°   15.4

N=C/C=C\Br:

conformer  shape              relative energy (kJ/mol)
1          N1-C2-C3-C4 -179°  0.0
2          N1-C2-C3-C4 -28°   11.3

N=C/C=C/C(F)(F)F:

conformer  shape                               relative energy (kJ/mol)
1          N1-C2-C3-C4 180°; C3-C4-C5-F6 121°  0.0
2          N1-C2-C3-C4 -180°; C3-C4-C5-F6 0°   4.5
3          N1-C2-C3-C4 1°; C3-C4-C5-F6 0°      7.9
4          N1-C2-C3-C4 34°; C3-C4-C5-F6 123°   15.0

N=C/C=C\C(F)F:

conformer  shape                               relative energy (kJ/mol)
1          N1-C2-C3-C4 178°; C3-C4-C5-F6 122°  0.0
2          N1-C2-C3-C4 179°; C3-C4-C5-F6 121°  4.2
3          N1-C2-C3-C4 -21°; C3-C4-C5-F6 110°  5.0